## Bond lengths and angles of CSC(=O)CC(=O)CN (computed, isolated molecules, atoms numbered as in the SMILES, hydrogens last)

bond: length (Å)
C1-S2: 1.797
S2-C3: 1.757
C3=O4: 1.209
C3-C5: 1.518
C5-C6: 1.524
C6=O7: 1.208
C6-C8: 1.516
C8-N9: 1.444
C1-H10: 1.085
C1-H11: 1.087
C1-H12: 1.085
C5-H13: 1.090
C5-H14: 1.087
C8-H15: 1.095
C8-H16: 1.092
N9-H17: 1.011
N9-H18: 1.012

angle: value (degrees)
C1-S2-C3: 98.7
S2-C3-O4: 123.5
S2-C3-C5: 113.5
O4-C3-C5: 123.0
C3-C5-C6: 109.4
C5-C6-O7: 120.9
C5-C6-C8: 116.4
O7-C6-C8: 122.8
C6-C8-N9: 115.8